Computed conformers of COC(=O)N(/C=C/Br)Nc1sc(F)nc1C (isolated molecules, atoms numbered as in the SMILES, hydrogens last, ±0.4 kJ/mol)

| conformer | shape | relative energy (kJ/mol) |
| --- | --- | --- |
| 1 | C1-O2-C3-O4 1°; O2-C3-N5-C6 0°; C3-N5-C6-C7 -177°; C3-N5-N9-C10 -85°; N5-N9-C10-S11 58° | 0.0 |
| 2 | C1-O2-C3-O4 -1°; O2-C3-N5-C6 -4°; C3-N5-C6-C7 -176°; C3-N5-N9-C10 -79°; N5-N9-C10-S11 -72° | 4.7 |
| 3 | C1-O2-C3-O4 -3°; O2-C3-N5-C6 179°; C3-N5-C6-C7 178°; C3-N5-N9-C10 -71°; N5-N9-C10-S11 -67° | 8.1 |